**Bonds broken and formed (calculated, isolated molecules, 298.15 K, bond dissociation enthalpies in kJ/mol, machine-learned potential, ±2 kJ/mol)**

CC#CCC(=C=O)Oc1ccccc1 + C (methane) → CC#CCC + O=C=COc1ccccc1; broken C-C in CC#CCC(=C=O)Oc1ccccc1 298.3, C-H in C (methane) 438.0; formed C-C in CC#CCC 327.4, C-H in O=C=COc1ccccc1 389.8; ΔH 736.3 - 717.2 = 19.1 kJ/mol

CC#CCC=C=O + CCl (chloromethane) → C (methane) + CC#CC(Cl)C=C=O; broken H-C in CC#CCC=C=O 332.6, C-Cl in CCl (chloromethane) 349.7; formed H-C in C (methane) 438.0, C-Cl in CC#CC(Cl)C=C=O 260.9; ΔH 682.3 - 698.9 = -16.6 kJ/mol